Bond lengths and angles (computed, gas phase, atoms numbered as in the SMILES, hydrogens last):

C[Si](C)(C)[C@H]1C[C@@H](C#N)C[C@@H](OC(F)(F)F)C1:

bond: length (Å)
C1-Si2: 1.868
Si2-C3: 1.867
Si2-C4: 1.868
Si2-C5: 1.891
C5-C6: 1.530
C6-C7: 1.535
C7-C8: 1.465
C8#N9: 1.157
C7-C10: 1.532
C10-C11: 1.515
C11-O12: 1.449
O12-C13: 1.334
C13-F14: 1.320
C13-F15: 1.342
C13-F16: 1.341
C11-C17: 1.516
C17-C5: 1.534

angle: value (degrees)
C1-Si2-C3: 109.8
C1-Si2-C4: 110.0
C1-Si2-C5: 108.7
C3-Si2-C4: 110.0
C3-Si2-C5: 108.7
C4-Si2-C5: 109.5
Si2-C5-C6: 112.4
Si2-C5-C17: 112.3
C6-C5-C17: 110.2
C5-C6-C7: 111.1
C6-C7-C8: 110.7
C6-C7-C10: 111.1
C8-C7-C10: 110.3
C7-C8-N9: 178.5

C[Si](C)(C)[C@H]1C[C@H](/C(=N/c2ncccn2)[N+](=O)[O-])[C@H](CO)N1:

bond: length (Å)
C1-Si2: 1.864
Si2-C3: 1.867
Si2-C4: 1.872
Si2-C5: 1.885
C5-C6: 1.546
C6-C7: 1.544
C7-C8: 1.488
C8=N9: 1.251
N9-C10: 1.398
C10:N11: 1.327
N11:C12: 1.333
C12:C13: 1.388
C13:C14: 1.385
C14:N15: 1.333
C8-N16: 1.529
N16=O17: 1.217
N16-O18: 1.217
C7-C19: 1.573
C19-C20: 1.523
C20-O21: 1.418
C19-N22: 1.459
N22-C5: 1.474
N15:C10: 1.336

angle: value (degrees)
C1-Si2-C3: 110.7
C1-Si2-C4: 110.0
C1-Si2-C5: 109.5
C3-Si2-C4: 110.1
C3-Si2-C5: 108.0
C4-Si2-C5: 108.5
Si2-C5-C6: 115.5
Si2-C5-N22: 112.7
C6-C5-N22: 106.0
C5-C6-C7: 104.9
C6-C7-C8: 113.7
C6-C7-C19: 104.5
C8-C7-C19: 111.3
C7-C8-N9: 124.6

C[Si](C)(C)[C@H]1C[C@@H](/C(=N/c2ncccn2)[N+](=O)[O-])[C@H](CO)N1:

bond: length (Å)
C1-Si2: 1.868
Si2-C3: 1.867
Si2-C4: 1.865
Si2-C5: 1.889
C5-C6: 1.552
C6-C7: 1.543
C7-C8: 1.491
C8=N9: 1.254
N9-C10: 1.406
C10:N11: 1.331
N11:C12: 1.334
C12:C13: 1.386
C13:C14: 1.388
C14:N15: 1.332
C8-N16: 1.513
N16=O17: 1.220
N16-O18: 1.217
C7-C19: 1.558
C19-C20: 1.521
C20-O21: 1.408
C19-N22: 1.460
N22-C5: 1.474
N15:C10: 1.329

angle: value (degrees)
C1-Si2-C3: 110.4
C1-Si2-C4: 110.4
C1-Si2-C5: 108.5
C3-Si2-C4: 110.6
C3-Si2-C5: 107.8
C4-Si2-C5: 109.2
Si2-C5-C6: 115.1
Si2-C5-N22: 112.6
C6-C5-N22: 106.2
C5-C6-C7: 105.4
C6-C7-C8: 112.0
C6-C7-C19: 104.3
C8-C7-C19: 108.1
C7-C8-N9: 124.9

C[Si](C)(C)[C@H]1C[C@@H](/C(=N/c2ncccn2)[N+](=O)[O-])[C@@H](CO)N1:

bond: length (Å)
C1-Si2: 1.869
Si2-C3: 1.864
Si2-C4: 1.869
Si2-C5: 1.888
C5-C6: 1.534
C6-C7: 1.529
C7-C8: 1.487
C8=N9: 1.258
N9-C10: 1.407
C10:N11: 1.330
N11:C12: 1.333
C12:C13: 1.388
C13:C14: 1.386
C14:N15: 1.334
C8-N16: 1.510
N16=O17: 1.220
N16-O18: 1.217
C7-C19: 1.581
C19-C20: 1.527
C20-O21: 1.416
C19-N22: 1.465
N22-C5: 1.471
N15:C10: 1.329

angle: value (degrees)
C1-Si2-C3: 110.4
C1-Si2-C4: 110.0
C1-Si2-C5: 108.1
C3-Si2-C4: 110.3
C3-Si2-C5: 109.4
C4-Si2-C5: 108.5
Si2-C5-C6: 115.7
Si2-C5-N22: 112.2
C6-C5-N22: 104.3
C5-C6-C7: 101.7
C6-C7-C8: 114.7
C6-C7-C19: 104.1
C8-C7-C19: 113.3
C7-C8-N9: 125.6